Reaction thermochemistry (calculated, gas phase, 298.15 K, ±0.04 eV)

| reaction | type | ΔH (eV) | Gibbs energy of reaction (eV) |
| --- | --- | --- | --- |
| Nc1cocc1Br + O[N+](=O)[O-] (nitric acid) → Nc1coc([N+](=O)[O-])c1Br + O (water) | nitration of the aromatic ring with nitric acid | -1.017 | -0.956 |
| Nc1cocc1Br + O[N+](=O)[O-] (nitric acid) → Nc1c(Br)coc1[N+](=O)[O-] + O (water) | nitration of the aromatic ring with nitric acid | -1.364 | -1.287 |
| Nc1cocc1Br + Cl (hydrogen chloride) → Nc1cocc1Cl + Br (hydrogen bromide) | exchange of bromine for chlorine | 0.073 | 0.072 |
| Nc1cocc1Br + ClCl (chlorine) → Nc1coc(Cl)c1Br + Cl (hydrogen chloride) | chlorination of the aromatic ring | -1.145 | -1.127 |
| Nc1cocc1Br + ClCl (chlorine) → Nc1c(Br)coc1Cl + Cl (hydrogen chloride) | chlorination of the aromatic ring | -1.181 | -1.164 |
| CC(C)(C)C=NOC(=O)Cc1ccncc1 + ClCl (chlorine) → CC(C)(C)C=NOC(=O)Cc1ccncc1Cl + Cl (hydrogen chloride) | chlorination of the aromatic ring | -1.228 | -1.213 |
| CC(C)(C)C=NOC(=O)Cc1ccncc1 + O[N+](=O)[O-] (nitric acid) → CC(C)(C)C=NOC(=O)Cc1ccncc1[N+](=O)[O-] + O (water) | nitration of the aromatic ring with nitric acid | -1.157 | -1.087 |
| CC(C)(C)C=NOC(=O)Cc1ccncc1 + O[N+](=O)[O-] (nitric acid) → CC(C)(C)C=NOC(=O)Cc1ccnc([N+](=O)[O-])c1 + O (water) | nitration of the aromatic ring with nitric acid | -1.283 | -1.203 |
| CC(C)(C)C=NOC(=O)Cc1ccncc1 + C (methane) → CC(=O)ON=CC(C)(C)C + Cc1ccncc1 | exchange of groups with methane | 0.063 | -0.102 |
| CC(C)(C)C=NOC(=O)Cc1ccncc1 + ClCl (chlorine) → CC(C)(C=NOC(=O)Cc1ccncc1)CCl + Cl (hydrogen chloride) | chlorination of a saturated carbon | -1.172 | -1.159 |
| CC(C)(C)C=NOC(=O)Cc1ccncc1 + ClCl (chlorine) → CC(C)(C)C=NOC(=O)Cc1ccnc(Cl)c1 + Cl (hydrogen chloride) | chlorination of the aromatic ring | -1.356 | -1.317 |
| CC(C)(C)C=NOC(=O)Cc1ccncc1 + C (methane) → CC(C)C (isobutane) + CC=NOC(=O)Cc1ccncc1 | exchange of groups with methane | 0.225 | 0.118 |
| CC(C)(C)C=NOC(=O)Cc1ccncc1 + ClCl (chlorine) → CC(C)(C)C=NOC(=O)C(Cl)c1ccncc1 + Cl (hydrogen chloride) | chlorination of a saturated carbon | -1.049 | -1.021 |